Bond strengths (computed, isolated molecules, 298.15 K, from a machine-learned potential, ±0.02 eV)

**CCNC(=O)c1cccc(CC)c1**

bond	radicals formed	bond dissociation enthalpy (eV)
C-H	CCNC(=O)c1cc[c]c(CC)c1 + [H]	4.887
C-H	CCNC(=O)c1c[c]cc(CC)c1 + [H]	4.884
C-H	CCNC(=O)c1[c]ccc(CC)c1 + [H]	4.810
C-H	CCNC(=O)c1[c]c(CC)ccc1 + [H]	4.796
N-H	CC[N]C(=O)c1cccc(CC)c1 + [H]	4.603
C-C	CCNC(=O)c1c[c]ccc1 + [CH2]C	4.445
C-H	[CH2]CNC(=O)c1cccc(CC)c1 + [H]	4.432
C-H	[CH2]Cc1cccc(C(=O)NCC)c1 + [H]	4.417
C-C	CCN[C]=O + CCc1c[c]ccc1	4.383
C-N	CC[NH] + CCc1cccc([C]=O)c1	4.164
C-N	[CH2]C + CCc1cccc(C([NH])=O)c1	4.082
C-H	C[CH]NC(=O)c1cccc(CC)c1 + [H]	4.008
C-H	C[CH]c1cccc(C(=O)NCC)c1 + [H]	3.800
C-C	[CH3] + [CH2]NC(=O)c1cccc(CC)c1	3.609
C-C	[CH2]c1cccc(C(=O)NCC)c1 + [CH3]	3.375

**CCNC(=O)c1cccc(CN)c1**

bond	radicals formed	bond dissociation enthalpy (eV)
C-H	CCNC(=O)c1cc[c]c(CN)c1 + [H]	4.888
C-H	CCNC(=O)c1c[c]cc(CN)c1 + [H]	4.885
C-H	CCNC(=O)c1[c]c(CN)ccc1 + [H]	4.815
C-H	CCNC(=O)c1[c]ccc(CN)c1 + [H]	4.815
N-H	CC[N]C(=O)c1cccc(CN)c1 + [H]	4.614
C-H	[CH2]CNC(=O)c1cccc(CN)c1 + [H]	4.441
C-C	CCN[C]=O + NCc1c[c]ccc1	4.400
N-H	CCNC(=O)c1cccc(C[NH])c1 + [H]	4.377
C-N	CC[NH] + NCc1cccc([C]=O)c1	4.173
C-C	CCNC(=O)c1c[c]ccc1 + [CH2]N	4.155
C-N	[CH2]C + [NH]C(=O)c1cccc(CN)c1	4.093
C-H	C[CH]NC(=O)c1cccc(CN)c1 + [H]	4.001
C-C	[CH3] + [CH2]NC(=O)c1cccc(CN)c1	3.601
C-H	CCNC(=O)c1cccc([CH]N)c1 + [H]	3.496
C-N	[CH2]c1cccc(C(=O)NCC)c1 + [NH2]	3.198